Conformers (calculated, gas phase, atoms numbered as in the SMILES, hydrogens last, ±0.1 kcal/mol):

C=C[C@H](OC)O/C=C/c1ccc(C#N)cc1:

conformer	shape	ΔE (kcal/mol)
1	C1-C2-C3-O4 -8°; C2-C3-O4-C5 172°; C2-C3-O6-C7 63°; C3-O6-C7-C8 -180°; C7-C8-C9-C10 -170°	0.00
2	C1-C2-C3-O4 141°; C2-C3-O4-C5 170°; C2-C3-O6-C7 67°; C3-O6-C7-C8 -174°; C7-C8-C9-C10 16°	0.40
3	C1-C2-C3-O4 129°; C2-C3-O4-C5 -59°; C2-C3-O6-C7 -172°; C3-O6-C7-C8 -180°; C7-C8-C9-C10 -17°	0.90
4	C1-C2-C3-O4 -17°; C2-C3-O4-C5 173°; C2-C3-O6-C7 63°; C3-O6-C7-C8 8°; C7-C8-C9-C10 -23°	1.57

C=C[C@H](OC)O/C=C\c1ccc(C#N)cc1:

conformer	shape	ΔE (kcal/mol)
1	C1-C2-C3-O4 -6°; C2-C3-O4-C5 172°; C2-C3-O6-C7 64°; C3-O6-C7-C8 171°; C7-C8-C9-C10 -176°	0.00
2	C1-C2-C3-O4 140°; C2-C3-O4-C5 170°; C2-C3-O6-C7 68°; C3-O6-C7-C8 -178°; C7-C8-C9-C10 -180°	0.32
3	C1-C2-C3-O4 135°; C2-C3-O4-C5 -60°; C2-C3-O6-C7 -169°; C3-O6-C7-C8 -171°; C7-C8-C9-C10 5°	0.61
4	C1-C2-C3-O4 -132°; C2-C3-O4-C5 172°; C2-C3-O6-C7 65°; C3-O6-C7-C8 -174°; C7-C8-C9-C10 178°	1.11
5	C1-C2-C3-O4 -129°; C2-C3-O4-C5 173°; C2-C3-O6-C7 -80°; C3-O6-C7-C8 175°; C7-C8-C9-C10 180°	1.51

C=C[C@H](OC)O/C=C/c1ccc(C(F)(F)F)cc1:

conformer	shape	ΔE (kcal/mol)
1	C1-C2-C3-O4 -7°; C2-C3-O4-C5 172°; C2-C3-O6-C7 63°; C3-O6-C7-C8 179°; C7-C8-C9-C10 -7°	0.00
2	C1-C2-C3-O4 141°; C2-C3-O4-C5 171°; C2-C3-O6-C7 67°; C3-O6-C7-C8 -173°; C7-C8-C9-C10 -158°	0.46
3	C1-C2-C3-O4 129°; C2-C3-O4-C5 -60°; C2-C3-O6-C7 -172°; C3-O6-C7-C8 -179°; C7-C8-C9-C10 164°	0.84
4	C1-C2-C3-O4 -23°; C2-C3-O4-C5 -73°; C2-C3-O6-C7 -166°; C3-O6-C7-C8 -9°; C7-C8-C9-C10 154°	1.19
5	C1-C2-C3-O4 -20°; C2-C3-O4-C5 172°; C2-C3-O6-C7 63°; C3-O6-C7-C8 8°; C7-C8-C9-C10 -21°	1.56

C=C[C@H](OC)O/C=C\c1ccc(C(F)(F)F)cc1:

conformer	shape	ΔE (kcal/mol)
1	C1-C2-C3-O4 -9°; C2-C3-O4-C5 171°; C2-C3-O6-C7 64°; C3-O6-C7-C8 180°; C7-C8-C9-C10 2°	0.00
2	C1-C2-C3-O4 142°; C2-C3-O4-C5 171°; C2-C3-O6-C7 68°; C3-O6-C7-C8 -172°; C7-C8-C9-C10 178°	0.34
3	C1-C2-C3-O4 135°; C2-C3-O4-C5 -61°; C2-C3-O6-C7 -169°; C3-O6-C7-C8 -170°; C7-C8-C9-C10 4°	0.51
4	C1-C2-C3-O4 133°; C2-C3-O4-C5 -61°; C2-C3-O6-C7 -169°; C3-O6-C7-C8 -165°; C7-C8-C9-C10 -178°	0.55
5	C1-C2-C3-O4 -102°; C2-C3-O4-C5 -56°; C2-C3-O6-C7 -173°; C3-O6-C7-C8 -166°; C7-C8-C9-C10 171°	1.45

C=C[C@H](OC)O/C=C\c1ccc([N+](=O)[O-])cc1:

conformer	shape	ΔE (kcal/mol)
1	C1-C2-C3-O4 -8°; C2-C3-O4-C5 172°; C2-C3-O6-C7 64°; C3-O6-C7-C8 176°; C7-C8-C9-C10 -175°	0.00
2	C1-C2-C3-O4 135°; C2-C3-O4-C5 -59°; C2-C3-O6-C7 -170°; C3-O6-C7-C8 -168°; C7-C8-C9-C10 3°	0.65
3	C1-C2-C3-O4 -126°; C2-C3-O4-C5 173°; C2-C3-O6-C7 -77°; C3-O6-C7-C8 -174°; C7-C8-C9-C10 -6°	1.55
4	C1-C2-C3-O4 -115°; C2-C3-O4-C5 78°; C2-C3-O6-C7 -174°; C3-O6-C7-C8 178°; C7-C8-C9-C10 179°	2.27

C=C[C@H](O/C=C\B(O)O)C(=C)C:

conformer	shape	ΔE (kcal/mol)
1	C1-C2-C3-O4 12°; C2-C3-O4-C5 176°; C3-O4-C5-C6 -170°; C5-C6-B7-O8 3°; C6-B7-O8-H19 1°	0.00
2	C1-C2-C3-O4 -126°; C2-C3-O4-C5 172°; C3-O4-C5-C6 174°; C5-C6-B7-O8 1°; C6-B7-O8-H19 1°	0.25
3	C1-C2-C3-O4 -125°; C2-C3-O4-C5 174°; C3-O4-C5-C6 -177°; C5-C6-B7-O8 2°; C6-B7-O8-H19 0°	0.31
4	C1-C2-C3-O4 -120°; C2-C3-O4-C5 -70°; C3-O4-C5-C6 168°; C5-C6-B7-O8 -180°; C6-B7-O8-H19 180°	1.29
5	C1-C2-C3-O4 -131°; C2-C3-O4-C5 168°; C3-O4-C5-C6 163°; C5-C6-B7-O8 -5°; C6-B7-O8-H19 -180°	7.86